# Acidities (computed, gas phase, 298.15 K, machine-learned potential, ±2 kJ/mol)

## CC(C)c1cc(S(=O)(=O)NC2CCC2)ccc1F

ion formed,atom,deprotonation enthalpy (kJ/mol)
CC(C)c1cc(S(=O)(=O)[N-]C2CCC2)ccc1F,N,1425

## CC(C)c1cc(S(=O)(=O)NP(C)C(N)C#CS(C)(=O)=O)nnn1

ion formed,atom,deprotonation enthalpy (kJ/mol)
CC(C)c1cc(S(=O)(=O)[N-]P(C)C(N)C#CS(C)(=O)=O)nnn1,N,1327
[CH2-]S(=O)(=O)C#CC(N)P(C)NS(=O)(=O)c1cc(C(C)C)nnn1,C,1461

## CC(C)c1cc(S(C)(=O)=O)cnc1Cl

ion formed,atom,deprotonation enthalpy (kJ/mol)
[CH2-]S(=O)(=O)c1cnc(Cl)c(C(C)C)c1,C,1489

## CC(C)c1cc[nH]c1C=NO

ion formed,atom,deprotonation enthalpy (kJ/mol)
CC(C)c1cc[nH]c1C=N[O-],O,1460
CC(C)c1cc[n-]c1C=NO,N,1463

## CC(C)c1ccc(CO)c2nsnc12

ion formed,atom,deprotonation enthalpy (kJ/mol)
CC(C)c1ccc(C[O-])c2nsnc12,O,1531

## CC(C)c1ccc(N)cc1[Si](C)(C)C

ion formed,atom,deprotonation enthalpy (kJ/mol)
CC(C)c1ccc([NH-])cc1[Si](C)(C)C,N,1527

## CC(C)c1ccc(S(=O)(=O)NC2CCCN2)cc1

ion formed,atom,deprotonation enthalpy (kJ/mol)
CC(C)c1ccc(S(=O)(=O)[N-]C2CCCN2)cc1,N,1425